Vibrations of CCCc1cnc(NN)nn1, C6H11N5, computed (gas phase, harmonic)

Frequencies (harmonic, cm-1): 26, 57, 86, 134, 181, 191, 216, 245, 295, 347, 381, 421, 498, 515, 571, 646, 673, 747, 809, 834, 866, 879, 912, 975, 1002, 1058, 1065, 1088, 1122, 1129, 1223, 1256, 1264, 1314, 1329, 1349, 1362, 1380, 1394, 1419, 1456, 1486, 1501, 1508, 1516, 1530, 1577, 1626, 1713, 3030, 3036, 3041, 3073, 3099, 3113, 3120, 3160, 3471, 3549, 3642
Zero-point energy: 482 kJ/mol
Entropy at 298.15 K (vibrations below 60 cm^-1 counted as 60): 436.0 J/(mol K)
Rotational constants (GHz): 3.659, 0.494, 0.459